# Calculated proton affinities (gas phase, 298.15 K, from a machine-learned potential, ±0.5 kcal/mol)

## Cc1ccc(-c2cc(C(C)C)n[nH]2)cc1

ion formed	atom	proton affinity (kcal/mol)
Cc1ccc(-c2cc(C(C)C)[nH+][nH]2)cc1	N	227.2

## C=CN1CC([N+](=O)[O-])CC1=O

ion formed	atom	proton affinity (kcal/mol)
C=CN1CC([N+](=O)[O-])CC1=[OH+]	O	204.8

## C#CCC(=NC)NC(C)=O

ion formed	atom	proton affinity (kcal/mol)
C#CCC(NC(C)=O)=[NH+]C	N	236.1

## Cc1ccc(-c2cc(CN)no2)cc1

ion formed	atom	proton affinity (kcal/mol)
Cc1ccc(-c2cc(CN)[nH+]o2)cc1	N	223.1
Cc1ccc(-c2cc(C[NH3+])no2)cc1	N	221.9

## CP(C)COB(O)O

ion formed	atom	proton affinity (kcal/mol)
C[PH+](C)COB(O)O	P	226.4
CP(C)C[OH+]B(O)O	O	192.9
CP(C)COB(O)[OH2+]	O	181.8

## CSc1ccc2c(C3CC3)c[nH]c2c1

ion formed	atom	proton affinity (kcal/mol)
C[SH+]c1ccc2c(C3CC3)c[nH]c2c1	S	209.7

## COC(=O)c1cc(OC)n[nH]1

ion formed	atom	proton affinity (kcal/mol)
COC(=O)c1cc(OC)[nH+][nH]1	N	215.4
COC(=[OH+])c1cc(OC)n[nH]1	O	197.2
COC(=O)c1cc([OH+]C)n[nH]1	O	183.2
COc1cc(C(=O)[OH+]C)[nH]n1	O	175.5

## CSc1ncccc1OC(C)=O

ion formed	atom	proton affinity (kcal/mol)
CSc1[nH+]cccc1OC(C)=O	N	223.7
C[SH+]c1ncccc1OC(C)=O	S	203.6
CSc1ncccc1OC(C)=[OH+]	O	198.6

## COC(=O)c1cc(C(C)C)cc(C(C)C)n1

ion formed	atom	proton affinity (kcal/mol)
COC(=O)c1cc(C(C)C)cc(C(C)C)[nH+]1	N	235.8
COC(=[OH+])c1cc(C(C)C)cc(C(C)C)n1	O	217.4

## CCCN=CCC(C)C

ion formed	atom	proton affinity (kcal/mol)
CCC[NH+]=CCC(C)C	N	229.6

## COCCC(=O)OC(C)=O

ion formed	atom	proton affinity (kcal/mol)
COCCC(=[OH+])OC(C)=O	O	208.7
C[OH+]CCC(=O)OC(C)=O	O	206.9
COCCC(=O)OC(C)=[OH+]	O	203.0